# Conformers (calculated, isolated molecules, atoms numbered as in the SMILES, hydrogens last, ±0.4 kJ/mol)

## NC(=O)[C@@H](Br)CO

conformer: shape | ΔE (kJ/mol)
1: H8-N1-C2-O3 6°; N1-C2-C4-Br5 43°; C2-C4-C6-O7 67°; C4-C6-O7-H13 -63°; hydrogen bond O7-H···O3 2.03 Å | 0.00
2: H8-N1-C2-O3 9°; N1-C2-C4-Br5 49°; C2-C4-C6-O7 -57°; C4-C6-O7-H13 67°; hydrogen bond O7-H···O3 2.15 Å | 6.26
3: H8-N1-C2-O3 -2°; N1-C2-C4-Br5 -88°; C2-C4-C6-O7 -65°; C4-C6-O7-H13 -65°; hydrogen bond N1-H···O7 2.04 Å | 6.66
4: H8-N1-C2-O3 -3°; N1-C2-C4-Br5 -12°; C2-C4-C6-O7 171°; C4-C6-O7-H13 64° | 8.96

## NC(=O)[C@@H](Br)Cc1ccco1

1: H12-N1-C2-O3 -174°; N1-C2-C4-Br5 -11°; C2-C4-C6-C7 171°; C4-C6-C7-C8 122° | 0.00
2: H12-N1-C2-O3 12°; N1-C2-C4-Br5 80°; C2-C4-C6-C7 72°; C4-C6-C7-C8 -94° | 1.48
3: H12-N1-C2-O3 174°; N1-C2-C4-Br5 -1°; C2-C4-C6-C7 -72°; C4-C6-C7-C8 -120° | 2.20

## NC(=O)C[C@@H](Br)C(F)F

1: H10-N1-C2-O3 -171°; N1-C2-C4-C5 -143°; C2-C4-C5-Br6 71°; C4-C5-C7-F8 66° | 0.00
2: H10-N1-C2-O3 -1°; N1-C2-C4-C5 174°; C2-C4-C5-Br6 170°; C4-C5-C7-F8 -59° | 3.08
3: H10-N1-C2-O3 168°; N1-C2-C4-C5 134°; C2-C4-C5-Br6 -59°; C4-C5-C7-F8 55° | 3.51
4: H10-N1-C2-O3 -7°; N1-C2-C4-C5 -139°; C2-C4-C5-Br6 69°; C4-C5-C7-F8 174° | 4.22
5: H10-N1-C2-O3 168°; N1-C2-C4-C5 136°; C2-C4-C5-Br6 160°; C4-C5-C7-F8 -55° | 5.10

## NC(=O)C[C@@H](Br)[C@@H]1CO1

1: H10-N1-C2-O3 -167°; N1-C2-C4-C5 -138°; C2-C4-C5-Br6 69°; C4-C5-C7-C8 142° | 0.00
2: H10-N1-C2-O3 -162°; N1-C2-C4-C5 9°; C2-C4-C5-Br6 163°; C4-C5-C7-C8 154°; hydrogen bond N1-H···O9 1.93 Å | 2.63
3: H10-N1-C2-O3 10°; N1-C2-C4-C5 118°; C2-C4-C5-Br6 -59°; C4-C5-C7-C8 145° | 3.74
4: H10-N1-C2-O3 -165°; N1-C2-C4-C5 -129°; C2-C4-C5-Br6 66°; C4-C5-C7-C8 34° | 5.51
5: H10-N1-C2-O3 163°; N1-C2-C4-C5 126°; C2-C4-C5-Br6 163°; C4-C5-C7-C8 135° | 5.72

## N[C@@H](Br)CCCl

1: H7-N1-C2-Br3 -64°; N1-C2-C4-C5 175°; C2-C4-C5-Cl6 -61° | 0.00
2: H7-N1-C2-Br3 -66°; N1-C2-C4-C5 175°; C2-C4-C5-Cl6 -176° | 4.27
3: H7-N1-C2-Br3 60°; N1-C2-C4-C5 61°; C2-C4-C5-Cl6 177° | 4.49
4: H7-N1-C2-Br3 -70°; N1-C2-C4-C5 -71°; C2-C4-C5-Cl6 69° | 4.65
5: H7-N1-C2-Br3 -62°; N1-C2-C4-C5 -57°; C2-C4-C5-Cl6 -179° | 7.00

## NC[C@@H](Br)C(N)=O

1: H8-N1-C2-C3 -173°; N1-C2-C3-Br4 -58°; C2-C3-C5-N6 -38°; C3-C5-N6-H13 -178°; hydrogen bond N6-H···N1 2.04 Å | 0.00
2: H8-N1-C2-C3 78°; N1-C2-C3-Br4 171°; C2-C3-C5-N6 176°; C3-C5-N6-H13 173° | 2.73
3: H8-N1-C2-C3 -61°; N1-C2-C3-Br4 172°; C2-C3-C5-N6 178°; C3-C5-N6-H13 173° | 4.37
4: H8-N1-C2-C3 61°; N1-C2-C3-Br4 62°; C2-C3-C5-N6 -103°; C3-C5-N6-H13 -179° | 4.49
5: H8-N1-C2-C3 -73°; N1-C2-C3-Br4 64°; C2-C3-C5-N6 -120°; C3-C5-N6-H13 -3° | 5.62